Calculated conformers (gas phase, atoms numbered as in the SMILES, hydrogens last, machine-learned potential, ±0.1 kcal/mol):

CC(C)[C@@H]1CCC[C@@H](C(=O)O)O1:

| conformer | shape | energy above the lowest (kcal/mol) |
| --- | --- | --- |
| 1 | C1-C2-C4-C5 -57°; C7-C8-C9-O10 -28°; C8-C9-O11-H28 -5°; C2 on C4 equatorial; C9 on C8 axial; hydrogen bond O11-H···O12 2.01 Å | 0.00 |
| 2 | C1-C2-C4-C5 -173°; C7-C8-C9-O10 126°; C8-C9-O11-H28 -178°; C2 on C4 equatorial; C9 on C8 axial | 0.98 |
| 3 | C1-C2-C4-C5 -172°; C7-C8-C9-O10 -25°; C8-C9-O11-H28 177°; C2 on C4 equatorial; C9 on C8 axial | 1.10 |
| 4 | C1-C2-C4-C5 60°; C7-C8-C9-O10 125°; C8-C9-O11-H28 -178°; C2 on C4 equatorial; C9 on C8 axial | 1.17 |
| 5 | C1-C2-C4-C5 178°; C7-C8-C9-O10 -44°; C8-C9-O11-H28 -1°; hydrogen bond O11-H···O12 1.94 Å | 3.11 |

CO[C@@H]1CCC[C@@H](S)N1:

| conformer | shape | energy above the lowest (kcal/mol) |
| --- | --- | --- |
| 1 | C1-O2-C3-C4 -175°; C6-C7-S8-H21 62°; O2 on C3 axial; S8 on C7 equatorial | 0.00 |
| 2 | C1-O2-C3-C4 -72°; C6-C7-S8-H21 63°; O2 on C3 axial; S8 on C7 equatorial | 1.05 |
| 3 | C1-O2-C3-C4 -175°; C6-C7-S8-H21 -90°; O2 on C3 axial; S8 on C7 equatorial | 1.62 |
| 4 | C1-O2-C3-C4 -170°; C6-C7-S8-H21 179°; O2 on C3 axial; S8 on C7 equatorial | 2.27 |
| 5 | C1-O2-C3-C4 -74°; C6-C7-S8-H21 -90°; O2 on C3 axial; S8 on C7 equatorial | 2.60 |

CO[C@@H]1CCC[C@H](S)N1:

| conformer | shape | energy above the lowest (kcal/mol) |
| --- | --- | --- |
| 1 | C1-O2-C3-C4 -167°; C6-C7-S8-H21 -177°; O2 on C3 equatorial; S8 on C7 equatorial | 0.00 |
| 2 | C1-O2-C3-C4 56°; C6-C7-S8-H21 -64°; O2 on C3 equatorial; S8 on C7 equatorial | 0.85 |
| 3 | C1-O2-C3-C4 -171°; C6-C7-S8-H21 -63°; O2 on C3 equatorial; S8 on C7 equatorial | 1.03 |
| 4 | C1-O2-C3-C4 -78°; C6-C7-S8-H21 -63°; O2 on C3 equatorial; S8 on C7 equatorial | 1.41 |
| 5 | C1-O2-C3-C4 56°; C6-C7-S8-H21 82°; O2 on C3 equatorial; S8 on C7 equatorial | 2.25 |

C[S@@](=O)C(=O)C(=O)CCO:

| conformer | shape | energy above the lowest (kcal/mol) |
| --- | --- | --- |
| 1 | C1-S2-C4-O5 39°; S2-C4-C6-O7 -59°; C4-C6-C8-C9 -77°; C6-C8-C9-O10 56°; C8-C9-O10-H18 -96°; hydrogen bond O10-H···O3 1.81 Å | 0.00 |
| 2 | C1-S2-C4-O5 90°; S2-C4-C6-O7 68°; C4-C6-C8-C9 80°; C6-C8-C9-O10 -60°; C8-C9-O10-H18 99°; hydrogen bond O10-H···O3 1.90 Å | 1.89 |
| 3 | C1-S2-C4-O5 26°; S2-C4-C6-O7 -57°; C4-C6-C8-C9 -64°; C6-C8-C9-O10 -63°; C8-C9-O10-H18 82°; hydrogen bond O10-H···O3 1.92 Å | 2.19 |

COc1cccc(C(=O)CC(C)C)c1:

| conformer | shape | energy above the lowest (kcal/mol) |
| --- | --- | --- |
| 1 | C1-O2-C3-C4 180°; C6-C7-C8-O9 -174°; C7-C8-C10-C11 170°; C8-C10-C11-C12 -69° | 0.00 |
| 2 | C1-O2-C3-C4 179°; C6-C7-C8-O9 -175°; C7-C8-C10-C11 75°; C8-C10-C11-C12 62° | 0.32 |
| 3 | C1-O2-C3-C4 0°; C6-C7-C8-O9 -6°; C7-C8-C10-C11 -170°; C8-C10-C11-C12 -168° | 0.83 |
| 4 | C1-O2-C3-C4 179°; C6-C7-C8-O9 -5°; C7-C8-C10-C11 -172°; C8-C10-C11-C12 -168° | 0.94 |
| 5 | C1-O2-C3-C4 -1°; C6-C7-C8-O9 -174°; C7-C8-C10-C11 171°; C8-C10-C11-C12 168° | 1.00 |

CC(=O)C[C@@H](C(=O)O)P(C)C:

| conformer | shape | energy above the lowest (kcal/mol) |
| --- | --- | --- |
| 1 | C1-C2-C4-C5 -173°; C2-C4-C5-C6 63°; C4-C5-C6-O7 31°; C5-C6-O8-H18 180°; C4-C5-P9-C10 -77° | 0.00 |
| 2 | C1-C2-C4-C5 -172°; C2-C4-C5-C6 60°; C4-C5-C6-O7 -157°; C5-C6-O8-H18 179°; C4-C5-P9-C10 -85° | 0.95 |
| 3 | C1-C2-C4-C5 -168°; C2-C4-C5-C6 62°; C4-C5-C6-O7 27°; C5-C6-O8-H18 180°; C4-C5-P9-C10 170° | 1.65 |
| 4 | C1-C2-C4-C5 -168°; C2-C4-C5-C6 63°; C4-C5-C6-O7 30°; C5-C6-O8-H18 -178°; C4-C5-P9-C10 -44° | 2.10 |